**Calculated conformers (gas phase, atoms numbered as in the SMILES, hydrogens last, from a machine-learned potential, ±0.1 kcal/mol)**

**CO[C@@H]1C[C@H]2CCOC[C@@]21C(=O)c1ccc2ccccc2c1**

conformer	shape	ΔE (kcal/mol)
1	C1-O2-C3-C4 -80°; C9-C10-C11-O12 122°; C10-C11-C13-C14 165°; C4 on C5 equatorial; C11 on C10 axial; C3 on C10 equatorial	0.00
2	C1-O2-C3-C4 178°; C9-C10-C11-O12 124°; C10-C11-C13-C14 161°; C4 on C5 equatorial; C11 on C10 axial; C3 on C10 equatorial	0.06
3	C1-O2-C3-C4 -80°; C9-C10-C11-O12 123°; C10-C11-C13-C14 -20°; C4 on C5 equatorial; C11 on C10 axial; C3 on C10 equatorial	0.40
4	C1-O2-C3-C4 178°; C9-C10-C11-O12 126°; C10-C11-C13-C14 -25°; C4 on C5 equatorial; C11 on C10 axial; C3 on C10 equatorial	0.54
5	C1-O2-C3-C4 -81°; C9-C10-C11-O12 118°; C10-C11-C13-C14 175°	1.78

**CO[C@@H]1C[C@H]2CCOC[C@]21C(=O)c1ccc2ccccc2c1**

conformer	shape	ΔE (kcal/mol)
1	C1-O2-C3-C4 -69°; C9-C10-C11-O12 -131°; C10-C11-C13-C14 -152°	0.00
2	C1-O2-C3-C4 -70°; C9-C10-C11-O12 -135°; C10-C11-C13-C14 35°	0.51
3	C1-O2-C3-C4 -81°; C9-C10-C11-O12 -113°; C10-C11-C13-C14 11°	0.53
4	C1-O2-C3-C4 -79°; C9-C10-C11-O12 -110°; C10-C11-C13-C14 12°	1.81
5	C1-O2-C3-C4 -80°; C9-C10-C11-O12 -111°; C10-C11-C13-C14 13°	3.34

**CO[C@@H]1C[C@@H]2CCOC[C@@H]2O1**

conformer	shape	ΔE (kcal/mol)
1	C1-O2-C3-C4 179°; C4 on C5 equatorial; O11 on C10 axial	0.00
2	C1-O2-C3-C4 -178°; C4 on C5 axial; O11 on C10 equatorial	0.09
3	C1-O2-C3-C4 -85°; C4 on C5 equatorial; O11 on C10 axial	3.54
4	C1-O2-C3-C4 -76°; C4 on C5 axial; O11 on C10 equatorial	3.61
5	C1-O2-C3-C4 63°; C4 on C5 equatorial; O11 on C10 axial	3.74

**CO[C@@H]1C[C@@H]2CCOC[C@H]2O1**

conformer	shape	ΔE (kcal/mol)
1	C1-O2-C3-C4 -177°; C4 on C5 equatorial; O11 on C10 equatorial	0.00
2	C1-O2-C3-C4 69°; C4 on C5 equatorial; O11 on C10 equatorial	3.19
3	C1-O2-C3-C4 -75°; C4 on C5 equatorial; O11 on C10 equatorial	3.79
4	C1-O2-C3-C4 -176°	4.80